# Geometry (calculated, gas phase, Å, at the energy minimum)

33
C10H15F3N4O
C 1.4066 2.2352 1.4175
N 0.6905 -4.2588 -2.2410
H 0.2588 -2.0442 -0.0146
H -0.1766 3.4699 2.2234
H -1.4591 -0.4033 0.8726
C -0.7908 0.4364 0.6729
H 1.4181 1.5209 -0.6177
N 0.5563 -0.7848 -1.7149
C 0.8763 -1.8117 -2.6898
N -1.5370 -4.3661 -2.1581
H 1.9456 -2.0160 -2.6667
F -3.2471 0.9595 2.0525
H 2.6384 0.7792 0.4026
H 1.9051 -1.4982 -0.3215
C -2.4170 1.9775 1.7854
H 0.6252 -1.4420 -3.6829
C -0.9787 1.5270 1.7253
F -2.6099 2.8971 2.7408
H 2.0588 3.0802 1.1961
H -0.4257 -0.5521 -1.7977
F -2.8267 2.5218 0.6303
H 0.8925 -0.4490 1.6347
H 1.6934 1.8650 2.4064
H -1.0627 0.8535 -0.3008
H -0.3088 3.1534 0.4986
N -1.2318 -3.1752 -2.4037
C -0.0434 2.7049 1.4593
C 0.8588 -1.1833 -0.3437
H -0.7638 1.1119 2.7143
C 1.6047 1.1308 0.3852
C 0.6611 -0.0401 0.6438
C 0.1500 -3.1005 -2.4606
O -0.3611 -5.0988 -2.0481

Structure: FC(F)(F)[C@@H]1CCC[C@H](CNCc2nnon2)C1